Heats of reaction, computed (gas phase, 298.15 K, machine-learned potential, ±0.7 kcal/mol)

reaction: type, reaction enthalpy (kcal/mol), ΔG (kcal/mol)
- CC(C)CCCCCl + O = CC(C)CCCCO + Cl: exchange of chlorine for hydroxyl, 6.8, 7.1
- CC(C)CCCCCl + C = CCC + CCCCCCl: exchange of groups with methane, 4.0, 2.0
- CC(C)CCCCCl = C=CCCC(C)C + Cl: loss of hydrogen chloride, 14.7, 4.2
- CC(C)CCCCCl + ClCl = CC(C)C(Cl)CCCCl + Cl: chlorination of a saturated carbon, -32.0, -30.6
- CSN1CCC(Br)CC1=O + ClCl = CSN1C(=O)CC(Br)CC1Cl + Cl: chlorination of a saturated carbon, -31.8, -31.1
- CSN1CCC(Br)CC1=O = CSN1CC=CCC1=O + Br: loss of hydrogen bromide, 16.8, 5.0
- CSN1CCC(Br)CC1=O = CSN1CCC=CC1=O + Br: loss of hydrogen bromide, 15.2, 4.1
- CSN1CCC(Br)CC1=O + ClCl = CSN1CCC(Cl)(Br)CC1=O + Cl: chlorination of a saturated carbon, -27.6, -26.8
- O=C(O)CCCCCS + CN = CNC(=O)CCCCCS + O: condensation of the acid with methylamine, -6.3, -5.4
- O=C(O)CCCCCS + CO = COC(=O)CCCCCS + O: esterification with methanol, -6.1, -3.2
- O=C(O)CCCCCS + ClCl = O=C(O)CCCC(Cl)CS + Cl: chlorination of a saturated carbon, -31.9, -30.0
- O=C(O)CCCCCS + C = CCCC(=O)O + CCCS: exchange of groups with methane, 2.5, 0.7
- CSc1cccc(OP(=O)(O)O)c1 + ClCl = O=P(O)(O)Oc1cccc(SCCl)c1 + Cl: chlorination of a saturated carbon, -26.6, -24.9
- CSc1cccc(OP(=O)(O)O)c1 + OO = CS(=O)c1cccc(OP(=O)(O)O)c1 + O: oxidation of the sulfur atom with hydrogen peroxide, -49.8, -48.2
- CSc1cccc(OP(=O)(O)O)c1 + O[N+](=O)[O-] = CSc1cccc(OP(=O)(O)O)c1[N+](=O)[O-] + O: nitration of the aromatic ring with nitric acid, -24.8, -22.2
- CSc1cccc(OP(=O)(O)O)c1 + ClCl = CSc1cccc(OP(=O)(O)O)c1Cl + Cl: chlorination of the aromatic ring, -25.2, -24.2
- C=CC(C)CCN(C)C + ClCl = C=CC(C)CCN(C)CCl + Cl: chlorination of a saturated carbon, -34.9, -34.2
- C=CC(C)CCN(C)C + O = CC(CCO)CCN(C)C: addition of water to the C=C bond, -5.9, 5.2
- C=CC(C)CCN(C)C + Cl = CC(CCCl)CCN(C)C: addition of hydrogen chloride to the C=C bond, -14.0, -2.7
- C=CC(C)CCN(C)C + Br = CC(CCBr)CCN(C)C: addition of hydrogen bromide to the C=C bond, -16.9, -5.2
- CC(C)C(N)C(=O)OCC=O + O = CC(C)C(N)C(=O)O + O=CCO: hydrolysis of the C(=O)-O bond, 0.9, -0.3
- CC(C)C(N)C(=O)OCC=O + OO = CC(C)C(N)C(=O)OCC(=O)O + O: oxidation of the C(=O)-H group with hydrogen peroxide, -89.0, -87.5
- CC(C)C(N)C(=O)OCC=O + C = CC(N)C(=O)OCC=O + CCC: exchange of groups with methane, 3.7, 1.5
- CC(C)C(N)C(=O)OCC=O + C = CC=O + COC(=O)C(N)C(C)C: exchange of groups with methane, 1.8, -1.0
- CC(=O)Oc1nc(C(F)(F)F)c[nH]1 + ClCl = CC(=O)Oc1nc(C(F)(F)F)c(Cl)[nH]1 + Cl: chlorination of the aromatic ring, -23.3, -22.8
- CC(=O)Oc1nc(C(F)(F)F)c[nH]1 + C = CC(=O)Oc1nc(C)c[nH]1 + FC(F)F: exchange of groups with methane, 3.8, 1.8
- CC(=O)Oc1nc(C(F)(F)F)c[nH]1 + ClCl = O=C(CCl)Oc1nc(C(F)(F)F)c[nH]1 + Cl: chlorination of a saturated carbon, -21.7, -20.8
- CC(=O)Oc1nc(C(F)(F)F)c[nH]1 + O[N+](=O)[O-] = CC(=O)Oc1nc(C(F)(F)F)c([N+](=O)[O-])[nH]1 + O: nitration of the aromatic ring with nitric acid, -21.4, -19.7
- COC(=O)CN(C)C(=O)CCCl + O = COC(=O)CN(C)C(=O)CCO + Cl: exchange of chlorine for hydroxyl, 3.2, 4.2
- COC(=O)CN(C)C(=O)CCCl = C=CC(=O)N(C)CC(=O)OC + Cl: loss of hydrogen chloride, 16.1, 5.0
- COC(=O)CN(C)C(=O)CCCl + C = CCC(=O)N(C)CC(=O)OC + CCl: exchange of groups with methane, 4.5, 3.0
- COC(=O)CN(C)C(=O)CCCl + ClCl = COC(=O)CN(CCl)C(=O)CCCl + Cl: chlorination of a saturated carbon, -30.0, -29.2
- CO[SiH2]c1ccc([N+](=O)[O-])cc1 + ClCl = O=[N+]([O-])c1ccc([SiH2]OCCl)cc1 + Cl: chlorination of a saturated carbon, -30.1, -28.9
- CO[SiH2]c1ccc([N+](=O)[O-])cc1 + 3 [H][H] = CO[SiH2]c1ccc(N)cc1 + 2 O: reduction of the nitro group with hydrogen, -110.8, -107.6
- CO[SiH2]c1ccc([N+](=O)[O-])cc1 + ClCl = CO[SiH2]c1ccc([N+](=O)[O-])cc1Cl + Cl: chlorination of the aromatic ring, -29.5, -28.9
- CO[SiH2]c1ccc([N+](=O)[O-])cc1 + O[N+](=O)[O-] = CO[SiH2]c1ccc([N+](=O)[O-])c([N+](=O)[O-])c1 + O: nitration of the aromatic ring with nitric acid, -19.1, -17.9
- N#CCNC(=O)c1cccc(Cl)c1 + O = NC(=O)CNC(=O)c1cccc(Cl)c1: addition of water to the C≡N bond, -23.1, -11.1
- N#CCNC(=O)c1cccc(Cl)c1 + O = N#CCN + O=C(O)c1cccc(Cl)c1: hydrolysis of the C(=O)-N bond, 2.3, 0.8
- N#CCNC(=O)c1cccc(Cl)c1 + O[N+](=O)[O-] = N#CCNC(=O)c1ccc([N+](=O)[O-])c(Cl)c1 + O: nitration of the aromatic ring with nitric acid, -21.8, -20.3
- N#CCNC(=O)c1cccc(Cl)c1 + ClCl = N#CC(Cl)NC(=O)c1cccc(Cl)c1 + Cl: chlorination of a saturated carbon, -25.0, -24.4
- O=[N+]([O-])c1ccnnn1 + O[N+](=O)[O-] = O=[N+]([O-])c1cc([N+](=O)[O-])nnn1 + O: nitration of the aromatic ring with nitric acid, -20.2, -18.4
- O=[N+]([O-])c1ccnnn1 + ClCl = O=[N+]([O-])c1cc(Cl)nnn1 + Cl: chlorination of the aromatic ring, -27.5, -27.0
- O=[N+]([O-])c1ccnnn1 + O[N+](=O)[O-] = O=[N+]([O-])c1cnnnc1[N+](=O)[O-] + O: nitration of the aromatic ring with nitric acid, -15.2, -13.9
- O=[N+]([O-])c1ccnnn1 + ClCl = O=[N+]([O-])c1nnncc1Cl + Cl: chlorination of the aromatic ring, -23.0, -22.7
- CP(C)(=O)c1ccc(O)o1 + ClCl = CP(C)(=O)c1oc(O)cc1Cl + Cl: chlorination of the aromatic ring, -25.0, -24.0
- CP(C)(=O)c1ccc(O)o1 + ClCl = CP(C)(=O)c1cc(Cl)c(O)o1 + Cl: chlorination of the aromatic ring, -26.0, -25.3
- CP(C)(=O)c1ccc(O)o1 + ClCl = CP(=O)(CCl)c1ccc(O)o1 + Cl: chlorination of a saturated carbon, -23.9, -23.2
- CP(C)(=O)c1ccc(O)o1 + O[N+](=O)[O-] = CP(C)(=O)c1oc(O)cc1[N+](=O)[O-] + O: nitration of the aromatic ring with nitric acid, -25.2, -23.0